Calculated conformers (gas phase, atoms numbered as in the SMILES, hydrogens last, ±0.4 kJ/mol)

OC/N=C/c1ccco1

conformer	shape	ΔE (kJ/mol)
1	H10-O1-C2-N3 -47°; O1-C2-N3-C4 -125°; N3-C4-C5-C6 1°	0.00
2	H10-O1-C2-N3 177°; O1-C2-N3-C4 -1°; N3-C4-C5-C6 0°	0.87
3	H10-O1-C2-N3 4°; O1-C2-N3-C4 179°; N3-C4-C5-C6 0°	6.22
4	H10-O1-C2-N3 -178°; O1-C2-N3-C4 -180°; N3-C4-C5-C6 0°	18.00
5	H10-O1-C2-N3 180°; O1-C2-N3-C4 -179°; N3-C4-C5-C6 180°	22.15

OC/N=C\c1cccs1

conformer	shape	ΔE (kJ/mol)
1	H10-O1-C2-N3 -21°; O1-C2-N3-C4 -175°; N3-C4-C5-C6 179°	0.00
2	H10-O1-C2-N3 27°; O1-C2-N3-C4 167°; N3-C4-C5-C6 12°	2.39
3	H10-O1-C2-N3 58°; O1-C2-N3-C4 83°; N3-C4-C5-C6 -28°	6.66
4	H10-O1-C2-N3 178°; O1-C2-N3-C4 179°; N3-C4-C5-C6 1°	16.94

S/C=N/C[C@H]1CO1

conformer	shape	ΔE (kJ/mol)
1	H8-S1-C2-N3 0°; C2-N3-C4-C5 -92°; N3-C4-C5-C6 -14°	0.00
2	H8-S1-C2-N3 1°; C2-N3-C4-C5 109°; N3-C4-C5-C6 -150°	0.74
3	H8-S1-C2-N3 -180°; C2-N3-C4-C5 -91°; N3-C4-C5-C6 -14°	2.77
4	H8-S1-C2-N3 0°; C2-N3-C4-C5 -123°; N3-C4-C5-C6 97°	2.80
5	H8-S1-C2-N3 -179°; C2-N3-C4-C5 107°; N3-C4-C5-C6 -149°	4.02